# Binding of pairs of molecules, computed (isolated molecules, best geometry found, against the relaxed molecules far apart, ±0.1 kcal/mol)

{"pair": "[SH-] with C#N", "energy_gained_on_contact_kcal_per_mol": 20.8, "closest_contact": "S···H 2.19 Å"}

5
[SH-] and C#N, energy gained on contact 20.8 kcal/mol
S -0.3731 0.4521 1.9100
H -0.7705 1.6438 1.4379
C 0.3782 -0.6950 -1.1035
N 0.6431 -1.0950 -2.1566
H 0.1223 -0.3059 -0.0879